Heats of reaction (calculated, isolated molecules, 298.15 K, ±2 kJ/mol):

reaction	type	ΔH (kJ/mol)	ΔG (kJ/mol)	log10 K
C=CCNC[N+](=O)[O-] + C=CC=C = O=[N+]([O-])CNCC1CC=CCC1	Diels-Alder reaction with 1,3-butadiene	-166.8	-104.8	18.4
CCCSCCl + ClCl = CCC(Cl)SCCl + Cl	chlorination of a saturated carbon	-125.9	-122.5	21.5
CC1(C)OCCO1 + ClCl = CC1(C)OCC(Cl)O1 + Cl	chlorination of a saturated carbon	-141.1	-139.2	24.4
COC(=O)C(O)C=O = COC(=O)C(=O)C=O + [H][H]	loss of hydrogen from the alcohol	115.2	75.5	-13.2
CC=CC(=O)CN + [H][H] = CCCC(=O)CN	hydrogenation of the C=C bond	-111.4	-74.3	13.0
Clc1ccno1 + O[N+](=O)[O-] = O=[N+]([O-])c1cc(Cl)on1 + O	nitration of the aromatic ring with nitric acid	-85.6	-81.0	14.2